Computed isomers of C10H11FN2O2 (gas phase, 298.15 K, ±3 kJ/mol)

isomer: enthalpy above the lowest of these (kJ/mol)
CC(=O)Nc1cccc(NC(=O)CF)c1: 0.0
CN(/C=C/F)Cc1ccc([N+](=O)[O-])cc1: 453.6